Conformers (computed, isolated molecules, atoms numbered as in the SMILES, hydrogens last, from a machine-learned potential, ±0.4 kJ/mol)

c1ccc(Cc2cc(C3CC3)[nH]n2)cc1:

{"conformer": "1", "shape": "C3-C4-C5-C6 -115°; C4-C5-C6-C7 60°; C7-C8-C9-C10 -88°", "delta_e_kj_per_mol": 0.0}
{"conformer": "2", "shape": "C3-C4-C5-C6 -57°; C4-C5-C6-C7 -67°; C7-C8-C9-C10 70°", "delta_e_kj_per_mol": 0.2}
{"conformer": "3", "shape": "C3-C4-C5-C6 -59°; C4-C5-C6-C7 -71°; C7-C8-C9-C10 -26°", "delta_e_kj_per_mol": 0.3}
{"conformer": "4", "shape": "C3-C4-C5-C6 107°; C4-C5-C6-C7 -61°; C7-C8-C9-C10 -76°", "delta_e_kj_per_mol": 0.7}
{"conformer": "5", "shape": "C3-C4-C5-C6 -107°; C4-C5-C6-C7 52°; C7-C8-C9-C10 58°", "delta_e_kj_per_mol": 0.8}

C#Cc1cncc(C(N)=O)c1:

{"conformer": "1", "shape": "C6-C7-C8-N9 20°; C7-C8-N9-H15 173°", "delta_e_kj_per_mol": 0.0}
{"conformer": "2", "shape": "C6-C7-C8-N9 -160°; C7-C8-N9-H15 22°", "delta_e_kj_per_mol": 2.3}

C#Cc1cncc(CC)c1:

{"conformer": "1", "shape": "C6-C7-C8-C9 -99°", "delta_e_kj_per_mol": 0.0}
{"conformer": "2", "shape": "C6-C7-C8-C9 -90°", "delta_e_kj_per_mol": 0.1}

C#Cc1cncc(SC)c1:

{"conformer": "1", "shape": "C6-C7-S8-C9 1°", "delta_e_kj_per_mol": 0.0}
{"conformer": "2", "shape": "C6-C7-S8-C9 -129°", "delta_e_kj_per_mol": 3.3}

C=Cc1cncc(C#N)c1:

{"conformer": "1", "shape": "C1-C2-C3-C4 179°", "delta_e_kj_per_mol": 0.0}
{"conformer": "2", "shape": "C1-C2-C3-C4 -19°", "delta_e_kj_per_mol": 1.5}

C=Cc1cncc(C(C)C)c1:

{"conformer": "1", "shape": "C1-C2-C3-C4 -177°; C6-C7-C8-C9 123°", "delta_e_kj_per_mol": 0.0}
{"conformer": "2", "shape": "C1-C2-C3-C4 18°; C6-C7-C8-C9 -116°", "delta_e_kj_per_mol": 1.6}
{"conformer": "3", "shape": "C1-C2-C3-C4 19°; C6-C7-C8-C9 -62°", "delta_e_kj_per_mol": 3.3}